A relaxed molecule, computed positions (Å). Atoms in the order of the SMILES, hydrogens last

**CC(=O)C[C@@](N)(C#N)CC(N)=O**

Positions:
C1 -1.993 -0.455 -2.177
C2 -1.278 -0.706 -0.883
O3 -1.870 -1.041 0.125
C4 0.229 -0.515 -0.881
C5 0.694 0.767 -0.152
N6 2.133 0.892 -0.364
C7 0.038 1.923 -0.793
N8 -0.512 2.810 -1.290
C9 0.277 0.763 1.339
C10 0.889 -0.424 2.057
N11 0.024 -1.407 2.389
O12 2.086 -0.471 2.303
H13 -1.613 -1.139 -2.937
H14 -1.777 0.559 -2.519
H15 -3.062 -0.590 -2.049
H16 0.615 -0.464 -1.896
H17 0.690 -1.366 -0.378
H18 2.601 0.290 0.308
H19 2.427 1.835 -0.141
H20 0.668 1.668 1.802
H21 -0.807 0.761 1.427
H22 0.413 -2.248 2.779
H23 -0.873 -1.444 1.929

Bonds of each atom but hydrogen, with their lengths:
C1: C2 1.500, H13 1.091, H14 1.092, H15 1.085
C2: C1 1.500, O3 1.216, C4 1.519
O3: C2 1.216
C4: C2 1.519, C5 1.546, H16 1.087, H17 1.091
C5: C4 1.546, N6 1.460, C7 1.476, C9 1.548
N6: C5 1.460, H18 1.016, H19 1.013
C7: C5 1.476, N8 1.156
N8: C7 1.156
C9: C5 1.548, C10 1.516, H20 1.089, H21 1.088
C10: C9 1.516, N11 1.351, O12 1.223
N11: C10 1.351, H22 1.005, H23 1.009
O12: C10 1.223